## Isomers, computed (gas phase, 298.15 K)

### C13H16N6O3 (±1.3 kJ/mol)

isomer: enthalpy above the lowest of these (kJ/mol)
CO[C@H]1C[C@H](C(C)=O)[C@@H](COc2nn[nH]n2)c2ncncc21: 0.0
CO[C@H]1C[C@@H](C(C)=O)[C@H](COc2nn[nH]n2)c2ncncc21: 0.8
CO[C@H]1C[C@H](C(C)=O)[C@H](COc2nn[nH]n2)c2ncncc21: 8.9
CO[C@H]1C[C@@H](C(C)=O)[C@@H](COc2nn[nH]n2)c2ncncc21: 14.0

### C7H11NO (±0.8 kJ/mol)

C=C(/C=C/CN)C(C)=O: 0.0
C=C(/C=C\CN)C(C)=O: 7.2

### C13H18FN (±1 kJ/mol)

N#C[C@H]1CC[C@H](/C(F)=C/C2CCCC2)C1: 0.0
N#C[C@H]1CC[C@@H](/C(F)=C/C2CCCC2)C1: 2.0
N#C[C@H]1CC[C@H](/C(F)=C\C2CCCC2)C1: 3.4
N#C[C@H]1CC[C@@H](/C(F)=C\C2CCCC2)C1: 8.5

### C4H9NO2SSi (±0.8 kJ/mol)

C[S@](=O)[C@H]1NC(=O)[C@@H]1[SiH3]: 0.0
C[S@](=O)[C@@H]1NC(=O)[C@H]1[SiH3]: 0.4
C[S@](=O)[C@@H]1NC(=O)[C@@H]1[SiH3]: 3.8
C[S@](=O)[C@H]1NC(=O)[C@H]1[SiH3]: 5.2

### C5H10FN (±0.7 kJ/mol)

N[C@H]1CC[C@H](F)C1: 0.0
N[C@H]1CC[C@@H](F)C1: 0.9

### C11H16OSi (±2 kJ/mol)

CC(=O)c1cccc([Si](C)(C)C)c1: 0.0
CC(=O)c1ccc([Si](C)(C)C)cc1: 0.9
CC(=O)c1ccccc1[Si](C)(C)C: 5.2
C[Si](C)(C)c1cccc(CC=O)c1: 35.7